Computed bonds broken and formed (gas phase, 298.15 K, bond dissociation enthalpies in kJ/mol, from a machine-learned potential, ±2 kJ/mol):

CS(=O)(=O)CCc1cccc(Cl)c1 + hydrogen, [H][H] → chlorobenzene, Clc1ccccc1 + CCS(C)(=O)=O; broken C-C in CS(=O)(=O)CCc1cccc(Cl)c1 431, H-H in hydrogen, [H][H] 435; formed C-H in chlorobenzene, Clc1ccccc1 472, C-H in CCS(C)(=O)=O 423; ΔH 866 - 895 = -29 kJ/mol